Conformers of C#CC/C=C\CO[C@@H](C#CC)C=C, calculated (isolated molecules, atoms numbered as in the SMILES, hydrogens last, machine-learned potential, ±0.1 kcal/mol)

conformer: shape, ΔE (kcal/mol)
1: C2-C3-C4-C5 119°; C4-C5-C6-O7 -108°; C5-C6-O7-C8 71°; C6-O7-C8-C9 64°; O7-C8-C12-C13 3°, 0.00
2: C2-C3-C4-C5 -125°; C4-C5-C6-O7 121°; C5-C6-O7-C8 -72°; C6-O7-C8-C9 166°; O7-C8-C12-C13 121°, 0.24
3: C2-C3-C4-C5 -118°; C4-C5-C6-O7 -115°; C5-C6-O7-C8 67°; C6-O7-C8-C9 62°; O7-C8-C12-C13 1°, 0.30
4: C2-C3-C4-C5 141°; C4-C5-C6-O7 53°; C5-C6-O7-C8 64°; C6-O7-C8-C9 63°; O7-C8-C12-C13 119°, 1.33
5: C2-C3-C4-C5 114°; C4-C5-C6-O7 118°; C5-C6-O7-C8 176°; C6-O7-C8-C9 64°; O7-C8-C12-C13 120°, 1.50